Computed electron affinities of radicals (isolated molecules, 298.15 K, from a machine-learned potential, ±0.5 kcal/mol)

radical	anion	electron affinity (kcal/mol)
COC(=O)C=CCC[NH]	COC(=O)C=CCC[NH-]	25.6
COC(=O)C=C[CH]C(N)=O	COC(=O)C=C[CH-]C(N)=O	53.5
COC(=O)[CH]C=CC(=O)OC	COC(=O)C=C[CH-]C(=O)OC	55.5
COC(=O)C=CCC([NH])=O	COC(=O)C=CCC([NH-])=O	73.9